Torsional profiles (calculated, gas phase, the rest relaxed at each angle, atoms numbered as in the SMILES, hydrogens last, ±0.4 kJ/mol):

**FC(F)(F)[C@@H]1C=CCCC1**

| F1-C2-C5-C6 angle (degrees) | torsional energy (kJ/mol) |
| --- | --- |
| 0 | 21 |
| 30 | 11 |
| 60 | 0 |
| 90 | 9 |
| 120 | 21 |
| 150 | 11 |
| 180 | 0 |
| 210 | 9 |
| 240 | 21 |
| 270 | 11 |
| 300 | 0 |
| 330 | 9 |

**[SiH3]CCBr**

| Si1-C2-C3-Br4 angle (degrees) | torsional energy (kJ/mol) |
| --- | --- |
| 0 | 17 |
| 30 | 10 |
| 60 | 3 |
| 90 | 9 |
| 120 | 16 |
| 150 | 7 |
| 180 | 0 |
| 210 | 7 |
| 240 | 16 |
| 270 | 9 |
| 300 | 3 |
| 330 | 10 |

**C=C/C=C/C=C/Cl**

| C3-C4-C5-C6 angle (degrees) | torsional energy (kJ/mol) |
| --- | --- |
| 0 | 15 |
| 30 | 13 |
| 60 | 18 |
| 90 | 27 |
| 120 | 24 |
| 150 | 7 |
| 180 | 0 |
| 210 | 7 |
| 240 | 24 |
| 270 | 27 |
| 300 | 18 |
| 330 | 13 |

**CO[C@@](C)(N)C#N**

| C1-O2-C3-C4 angle (degrees) | torsional energy (kJ/mol) |
| --- | --- |
| 0 | 23 |
| 30 | 12 |
| 60 | 2 |
| 90 | 8 |
| 120 | 15 |
| 150 | 7 |
| 180 | 0 |
| 210 | 11 |
| 240 | 24 |
| 270 | 18 |
| 300 | 13 |
| 330 | 18 |

**[SiH3]/C=C/C[SiH3]**

| C2-C3-C4-Si5 angle (degrees) | torsional energy (kJ/mol) |
| --- | --- |
| 0 | 7 |
| 30 | 8 |
| 60 | 6 |
| 90 | 1 |
| 120 | 1 |
| 150 | 8 |
| 180 | 14 |
| 210 | 8 |
| 240 | 1 |
| 270 | 1 |
| 300 | 6 |
| 330 | 8 |